A distorted molecule, computed positions (Å) and forces (eV/Å, ±0.009). Atoms in the order of the SMILES, hydrogens last

O=C(O)CCC(=O)CBr:

Energy above the relaxed shape: 0.581 eV

O1: at (-0.691, -0.884, 1.503); force (-3.693, 2.721, -2.816)
C2: at (-1.630, -0.219, 0.843); force (6.188, -4.458, 4.519)
O3: at (-2.768, -0.052, 1.408); force (-2.296, 0.851, 0.039)
C4: at (-1.377, 0.305, -0.472); force (-0.461, 0.780, -1.348)
C5: at (-0.003, -0.024, -1.024); force (0.008, -0.114, 0.158)
C6: at (1.075, 0.624, -0.180); force (0.009, 0.000, 0.115)
O7: at (0.945, 1.741, 0.265); force (-0.012, 0.010, -0.040)
C8: at (2.320, -0.171, 0.122); force (-0.027, -0.045, -0.006)
Br9: at (3.157, -0.762, -1.531); force (-0.004, 0.006, -0.005)
H10: at (-2.778, -0.444, 2.291); force (0.414, -0.084, -0.163)
H11: at (-2.173, -0.076, -1.110); force (-0.022, 0.123, -0.268)
H12: at (-1.516, 1.383, -0.392); force (-0.004, 0.148, -0.227)
H13: at (0.156, -1.099, -1.074); force (-0.023, 0.008, 0.029)
H14: at (0.096, 0.367, -2.038); force (-0.066, 0.019, 0.020)
H15: at (3.039, 0.440, 0.652); force (0.004, 0.013, 0.005)
H16: at (2.064, -1.068, 0.679); force (-0.015, 0.024, -0.013)

Bond to hydrogen, length, relaxed length, force on H away from its neighbour:
O3–H10 0.966 0.966 -0.119
C4–H11 1.089 1.089 0.130
C4–H12 1.090 1.090 0.130
C5–H13 1.088 1.088 -0.013
C5–H14 1.091 1.091 -0.018
C8–H15 1.082 1.082 0.012
C8–H16 1.086 1.086 -0.023